Calculated proton affinities (isolated molecules, 298.15 K, ±0.02 eV):

OCCC=CCBr:

ion formed	atom	proton affinity (eV)
[OH2+]CCC=CCBr	O	8.529

C#Cc1ncc(Cl)cn1:

ion formed	atom	proton affinity (eV)
C#Cc1ncc(Cl)c[nH+]1	N	9.064

CC(C)(N)O:

ion formed	atom	proton affinity (eV)
CC(C)([NH3+])O	N	9.422

CC(=O)Nc1cc(N(C)C)ccn1:

ion formed	atom	proton affinity (eV)
CC(=O)Nc1cc(N(C)C)cc[nH+]1	N	10.507
CC(=O)Nc1cc([NH+](C)C)ccn1	N	9.540